**Bond strengths, computed (gas phase, 298.15 K, some bonds left out, ±0.5 kcal/mol)**

**OC1CCN(c2ccccc2)C1**

bond: radicals formed; bond dissociation enthalpy (kcal/mol)
C-O: [OH] + [CH]1CCN(c2ccccc2)C1; 94.6
C-N: OC1CC[N]C1 + [c]1ccccc1; 96.1
O-H: [O]C1CCN(c2ccccc2)C1 + [H]; 105.7
C-H: O[C]1CCN(c2ccccc2)C1 + [H]; 95.6
C-H: OC1[CH]CN(c2ccccc2)C1 + [H]; 98.7
C-H: OC1C[CH]N(c2ccccc2)C1 + [H]; 90.7
C-H: OC1CCN(c2[c]cccc2)C1 + [H]; 112.4
C-H: OC1CCN(c2c[c]ccc2)C1 + [H]; 112.2
C-H: OC1CCN(c2cc[c]cc2)C1 + [H]; 113.8
C-H: OC1[CH]N(c2ccccc2)CC1 + [H]; 88.7

**OC1CCNC1**

C-O: [OH] + [CH]1CCNC1; 94.9
O-H: [O]C1CCNC1 + [H]; 104.2
C-H: O[C]1CCNC1 + [H]; 96.4
C-H: OC1[CH]CNC1 + [H]; 98.4
C-H: OC1C[CH]NC1 + [H]; 91.0
N-H: OC1CC[N]C1 + [H]; 93.0
C-H: OC1[CH]NCC1 + [H]; 90.0

**OCC1CCN(Br)C1**

C-O: [OH] + [CH2]C1CCN(Br)C1; 96.1
C-C: [CH2]O + BrN1C[CH]CC1; 86.2
Br-N: OCC1CC[N]C1 + [Br]; 47.1
O-H: [O]CC1CCN(Br)C1 + [H]; 106.1
C-H: O[CH]C1CCN(Br)C1 + [H]; 93.8
C-H: OC[C]1CCN(Br)C1 + [H]; 98.6
C-H: OCC1[CH]CN(Br)C1 + [H]; 98.7

**OCC1CCN(C(F)(F)F)C1**

C-O: [OH] + [CH2]C1CCN(C(F)(F)F)C1; 94.7
C-C: [CH2]O + FC(F)(F)N1C[CH]CC1; 85.1
C-N: OCC1CC[N]C1 + F[C](F)F; 95.6
C-F: OCC1CCN([C](F)F)C1 + [F]; 125.2
O-H: [O]CC1CCN(C(F)(F)F)C1 + [H]; 105.5
C-H: O[CH]C1CCN(C(F)(F)F)C1 + [H]; 94.1
C-H: OC[C]1CCN(C(F)(F)F)C1 + [H]; 98.0
C-H: OCC1[CH]CN(C(F)(F)F)C1 + [H]; 98.3
C-H: OCC1C[CH]N(C(F)(F)F)C1 + [H]; 93.8
C-H: OCC1[CH]N(C(F)(F)F)CC1 + [H]; 94.1

**OCC1CCN(Cc2ccccc2)C1**

C-O: [OH] + [CH2]C1CCN(Cc2ccccc2)C1; 97.2
C-C: [CH2]O + [CH]1CCN(Cc2ccccc2)C1; 87.1
C-N: OCC1CC[N]C1 + [CH2]c1ccccc1; 69.5
C-C: [CH2]N1CCC(CO)C1 + [c]1ccccc1; 97.0
O-H: [O]CC1CCN(Cc2ccccc2)C1 + [H]; 106.8
C-H: O[CH]C1CCN(Cc2ccccc2)C1 + [H]; 93.6
C-H: OC[C]1CCN(Cc2ccccc2)C1 + [H]; 99.5
C-H: OCC1[CH]CN(Cc2ccccc2)C1 + [H]; 98.4
C-H: OCC1C[CH]N(Cc2ccccc2)C1 + [H]; 93.0
C-H: OCC1CCN([CH]c2ccccc2)C1 + [H]; 85.4
C-H: OCC1CCN(Cc2[c]cccc2)C1 + [H]; 113.1
C-H: OCC1CCN(Cc2c[c]ccc2)C1 + [H]; 112.7
C-H: OCC1CCN(Cc2cc[c]cc2)C1 + [H]; 112.8
C-H: OCC1[CH]N(Cc2ccccc2)CC1 + [H]; 93.0

**OCC1CCN(c2ccccc2)C1**

C-O: [OH] + [CH2]C1CCN(c2ccccc2)C1; 94.8
C-C: [CH2]O + [CH]1CCN(c2ccccc2)C1; 85.6
C-N: OCC1CC[N]C1 + [c]1ccccc1; 96.7
O-H: [O]CC1CCN(c2ccccc2)C1 + [H]; 105.4
C-H: O[CH]C1CCN(c2ccccc2)C1 + [H]; 95.8
C-H: OC[C]1CCN(c2ccccc2)C1 + [H]; 97.9
C-H: OCC1[CH]CN(c2ccccc2)C1 + [H]; 98.3
C-H: OCC1C[CH]N(c2ccccc2)C1 + [H]; 90.0
C-H: OCC1CCN(c2[c]cccc2)C1 + [H]; 112.7
C-H: OCC1CCN(c2c[c]ccc2)C1 + [H]; 112.4
C-H: OCC1CCN(c2cc[c]cc2)C1 + [H]; 113.7
C-H: OCC1[CH]N(c2ccccc2)CC1 + [H]; 89.9

**OCC1CCNC1**

C-O: [OH] + [CH2]C1CCNC1; 97.0
C-C: [CH2]O + [CH]1CCNC1; 86.6
O-H: [O]CC1CCNC1 + [H]; 106.3
C-H: O[CH]C1CCNC1 + [H]; 93.4
C-H: OC[C]1CCNC1 + [H]; 99.2
C-H: OCC1[CH]CNC1 + [H]; 98.2
C-H: OCC1C[CH]NC1 + [H]; 92.1
N-H: OCC1CC[N]C1 + [H]; 94.3
C-H: OCC1[CH]NCC1 + [H]; 92.4

**OCN1CCC(C2CC2)C1**

C-O: [OH] + [CH2]N1CCC(C2CC2)C1; 90.4
C-N: [CH2]O + C1CC(C2CC2)C[N]1; 79.0
C-C: OCN1C[CH]CC1 + [CH]1CC1; 96.3
O-H: [O]CN1CCC(C2CC2)C1 + [H]; 105.0
C-H: O[CH]N1CCC(C2CC2)C1 + [H]; 93.9
C-H: OCN1[CH]CC(C2CC2)C1 + [H]; 89.7
C-H: OCN1C[CH]C(C2CC2)C1 + [H]; 97.6
C-H: OCN1CC[C](C2CC2)C1 + [H]; 94.4
C-H: OCN1CCC([C]2CC2)C1 + [H]; 106.2
C-H: OCN1CCC(C2[CH]C2)C1 + [H]; 108.9
C-H: OCN1[CH]C(C2CC2)CC1 + [H]; 90.1